**Reaction energies, computed (isolated molecules, 298.15 K, ±3 kJ/mol)**

reaction: type, ΔH (kJ/mol)
- CC(C)c1csc(Cl)n1 + nitric acid (O[N+](=O)[O-]) -> CC(C)c1nc(Cl)sc1[N+](=O)[O-] + water (O): nitration of the aromatic ring with nitric acid, -98
- CC(C)c1csc(Cl)n1 + chlorine (ClCl) -> CC(C)(Cl)c1csc(Cl)n1 + hydrogen chloride (Cl): chlorination of a saturated carbon, -133
- CC(C)c1csc(Cl)n1 + methane (C) -> propane (CCC) + Cc1csc(Cl)n1: exchange of groups with methane, 18
- CC(C)c1csc(Cl)n1 + chlorine (ClCl) -> CC(CCl)c1csc(Cl)n1 + hydrogen chloride (Cl): chlorination of a saturated carbon, -121
- CC(C)c1csc(F)n1 + chlorine (ClCl) -> CC(C)c1nc(F)sc1Cl + hydrogen chloride (Cl): chlorination of the aromatic ring, -103
- CC(C)c1csc(F)n1 + nitric acid (O[N+](=O)[O-]) -> CC(C)c1nc(F)sc1[N+](=O)[O-] + water (O): nitration of the aromatic ring with nitric acid, -99
- CC(C)c1csc(F)n1 + chlorine (ClCl) -> CC(C)(Cl)c1csc(F)n1 + hydrogen chloride (Cl): chlorination of a saturated carbon, -133
- CC(C)c1csc(F)n1 + methane (C) -> propane (CCC) + Cc1csc(F)n1: exchange of groups with methane, 18